Reaction enthalpies from bond strengths (calculated, gas phase, 298.15 K, bond dissociation enthalpies in kcal/mol, from a machine-learned potential, ±0.5 kcal/mol):

CSc1cccc(C)c1 + S → Cc1cccc(S)c1 + CS; broken C-S in CSc1cccc(C)c1 85.3, S-H in S 90.9; formed C-S in Cc1cccc(S)c1 87.6, S-H in CS 86.1; ΔH 176.2 - 173.7 = 2.5 kcal/mol